Geometry and vibrations, computed (gas phase, Å, at the energy minimum):

**O=C(O)[C@H]([SiH3])Nc1ccc(Cl)cc1, C8H10ClNO2Si**

23
O=C(O)[C@H]([SiH3])Nc1ccc(Cl)cc1 C8H10ClNO2Si
Cl 3.387 3.998 0.042
C -1.015 -1.178 0.409
C 2.700 1.620 -1.053
H -3.628 -0.543 1.175
C 0.733 0.358 -0.407
H -1.917 -4.091 1.306
H 0.980 3.252 1.362
C 1.887 0.509 -1.188
N -0.067 -0.760 -0.604
C -1.076 -2.676 0.425
H 3.589 1.724 -1.656
O -0.470 -3.402 -0.320
H -2.539 0.945 -0.387
C 2.368 2.607 -0.130
O -1.922 -3.127 1.369
H -0.471 1.292 1.124
H 0.405 -1.549 -1.021
H -3.288 -1.236 -1.119
H -0.713 -0.868 1.416
C 1.232 2.481 0.649
C 0.417 1.361 0.513
Si -2.735 -0.460 0.004
H 2.145 -0.258 -1.907

Frequencies (harmonic, cm-1): 31, 61, 72, 82, 128, 137, 160, 234, 238, 276, 330, 354, 419, 441, 473, 511, 554, 561, 600, 634, 646, 666, 696, 710, 712, 814, 830, 833, 860, 930, 942, 957, 962, 966, 976, 1026, 1118, 1127, 1142, 1170, 1188, 1202, 1274, 1302, 1325, 1349, 1392, 1433, 1508, 1542, 1627, 1655, 1807, 2263, 2274, 2283, 3006, 3180, 3200, 3212, 3215, 3559, 3772
Zero-point energy: 436.3 kJ/mol
Entropy at 298.15 K (vibrations below 60 cm^-1 counted as 60): 485.1 J/(mol K)
Rotational constants (GHz): 1.600, 0.247, 0.228

**C=CCc1ccc(S)cc1, C9H10S**

20
C=CCc1ccc(S)cc1 C9H10S
C -1.510 -1.453 1.174
H 1.807 3.329 0.396
H 0.731 1.884 0.815
H 0.494 0.795 -2.563
H -1.697 -2.995 2.911
C -0.150 -1.746 1.118
C 1.041 0.586 -1.640
C 1.364 2.390 0.099
C -1.215 0.140 -0.612
H -1.638 0.878 -1.281
H 1.721 -1.328 0.169
S -2.614 -2.236 2.305
C -2.040 -0.503 0.301
H 2.239 2.424 -1.795
H 1.876 -0.058 -1.928
H -3.095 -0.269 0.335
C 1.597 1.881 -1.110
C 0.148 -0.144 -0.679
C 0.665 -1.093 0.200
H 0.276 -2.483 1.785

Frequencies (harmonic, cm-1): 37, 66, 84, 126, 165, 239, 329, 355, 366, 408, 481, 557, 561, 646, 672, 740, 806, 840, 848, 927, 931, 940, 957, 960, 977, 1023, 1037, 1078, 1127, 1131, 1202, 1206, 1236, 1314, 1325, 1348, 1368, 1441, 1451, 1484, 1536, 1614, 1653, 1691, 2720, 3026, 3062, 3143, 3154, 3172, 3173, 3189, 3191, 3240
Zero-point energy: 420.8 kJ/mol
Entropy at 298.15 K (vibrations below 60 cm^-1 counted as 60): 418.5 J/(mol K)
Rotational constants (GHz): 3.134, 0.557, 0.544

**O=C(/C(=N/O)c1ccccc1)C(F)(F)F, C9H6F3NO2**

21
O=C(/C(=N/O)c1ccccc1)C(F)(F)F C9H6F3NO2
N 0.253 2.048 -0.489
H -2.090 -3.682 -0.992
O -0.639 2.001 -1.534
C 1.385 0.957 1.224
F 1.212 3.244 1.885
F 2.809 2.735 0.513
C -0.291 -0.352 -0.204
C -1.681 -0.388 -0.317
H -2.253 0.519 -0.187
H 1.521 -1.506 -0.269
F 2.917 2.132 2.571
C -0.202 -2.718 -0.662
C 0.399 0.917 0.107
C 2.092 2.302 1.549
C -1.587 -2.751 -0.771
H 0.375 -3.622 -0.797
C 0.446 -1.525 -0.369
O 1.659 -0.010 1.887
C -2.326 -1.586 -0.592
H -3.403 -1.609 -0.672
H -0.596 2.895 -1.883

Frequencies (harmonic, cm-1): 26, 50, 70, 84, 145, 169, 207, 214, 272, 305, 322, 394, 406, 451, 492, 505, 517, 531, 613, 629, 632, 703, 725, 750, 768, 800, 858, 891, 943, 990, 1010, 1018, 1040, 1053, 1105, 1134, 1176, 1206, 1210, 1242, 1274, 1319, 1359, 1379, 1405, 1483, 1533, 1629, 1649, 1671, 1778, 3186, 3196, 3204, 3212, 3215, 3814
Zero-point energy: 370.6 kJ/mol
Entropy at 298.15 K (vibrations below 60 cm^-1 counted as 60): 475.2 J/(mol K)
Rotational constants (GHz): 1.254, 0.363, 0.313

**O=C(/C(=N\O)c1ccccc1)C(F)(F)F, C9H6F3NO2**

21
O=C(/C(=N\O)c1ccccc1)C(F)(F)F C9H6F3NO2
C -1.653 0.588 0.824
H -0.209 -3.766 1.316
H -3.215 2.015 1.122
C -0.158 2.724 -0.149
H 0.426 3.550 -0.528
C 0.402 1.451 -0.105
C -2.202 1.858 0.780
C 0.242 -0.973 0.426
H -1.889 3.921 0.260
N -0.386 -1.935 0.992
F 0.438 -2.371 -1.938
H -2.227 -0.248 1.194
H 1.419 1.308 -0.440
C -0.341 0.376 0.384
F 2.162 -1.193 -2.464
C -1.456 2.931 0.294
C 1.595 -1.227 -0.189
O 0.360 -3.113 0.902
O 2.623 -0.830 0.286
F 2.418 -3.069 -1.434
C 1.647 -1.997 -1.532

Frequencies (harmonic, cm-1): 12, 25, 41, 111, 134, 156, 181, 239, 266, 276, 307, 372, 388, 405, 434, 469, 510, 539, 570, 626, 660, 701, 714, 748, 780, 786, 859, 925, 943, 979, 995, 1012, 1017, 1051, 1107, 1114, 1177, 1208, 1209, 1250, 1280, 1325, 1350, 1367, 1406, 1482, 1537, 1623, 1649, 1666, 1800, 3187, 3195, 3203, 3212, 3216, 3843
Zero-point energy: 368.7 kJ/mol
Entropy at 298.15 K (vibrations below 60 cm^-1 counted as 60): 479.2 J/(mol K)
Rotational constants (GHz): 1.130, 0.399, 0.346

**NC(=O)N1C[C@H]1Cc1ccccc1, C10H12N2O**

25
NC(=O)N1C[C@H]1Cc1ccccc1 C10H12N2O
H -0.127 2.062 0.343
H 1.157 -1.797 0.321
O -1.112 1.369 3.460
C 1.282 1.896 2.012
H 2.389 0.321 0.090
H -1.542 -0.546 -3.623
C -0.955 -0.824 -2.759
H -1.375 -0.637 1.051
C -0.290 -2.457 -1.124
N 0.468 0.696 1.906
C -0.830 0.749 2.458
N -1.720 0.013 1.736
C -0.097 0.103 -2.178
H -2.612 -0.159 2.160
C 1.523 0.795 -0.373
H 1.885 1.534 -1.090
H -0.356 -3.455 -0.714
H -0.023 1.101 -2.592
C 0.567 -1.527 -0.545
C 0.719 1.484 0.700
C -1.056 -2.107 -2.231
H 2.327 1.716 2.220
H 0.830 2.736 2.521
C 0.671 -0.235 -1.065
H -1.721 -2.829 -2.683

Frequencies (harmonic, cm-1): 32, 50, 63, 84, 150, 219, 262, 322, 362, 367, 394, 413, 482, 512, 559, 587, 620, 628, 714, 754, 763, 804, 836, 846, 863, 912, 929, 964, 990, 1007, 1018, 1047, 1051, 1084, 1094, 1117, 1128, 1137, 1173, 1191, 1199, 1231, 1234, 1272, 1328, 1333, 1363, 1379, 1448, 1482, 1488, 1516, 1533, 1624, 1632, 1652, 1782, 3049, 3100, 3133, 3134, 3170, 3178, 3188, 3196, 3208, 3230, 3587, 3729
Zero-point energy: 543.9 kJ/mol
Entropy at 298.15 K (vibrations below 60 cm^-1 counted as 60): 449.9 J/(mol K)
Rotational constants (GHz): 1.513, 0.527, 0.452